**Electron affinities of radicals, calculated (isolated molecules, 298.15 K, from a machine-learned potential, ±2 kJ/mol)**

| radical | anion | electron affinity (kJ/mol) |
| --- | --- | --- |
| [NH]CNC(=O)c1cccc(O)c1 | [NH-]CNC(=O)c1cccc(O)c1 | 148.9 |
| NC[N]C(=O)c1cccc(O)c1 | NC[N-]C(=O)c1cccc(O)c1 | 300.9 |
| NCNC(=O)c1cccc([O])c1 | NCNC(=O)c1cccc([O-])c1 | 257.2 |